**Binding of pairs of molecules, calculated (isolated molecules, best geometry found, against the relaxed molecules far apart, machine-learned potential, ±0.4 kJ/mol)**

pair	interaction energy (kJ/mol)	closest contact
CC(=O)C1C=C1 with Br	-29	O···H 1.80 Å
COC(=O)C=O with FC(F)F	-21	O···H 2.40 Å
ClC(Cl)Cl with O=S=O	-14	H···O 2.40 Å
[NH4+] with ClC(Cl)Cl	-55	H···Cl 2.37 Å

14
CC(=O)C1C=C1 and Br, interaction energy -29 kJ/mol
C 0.500 -0.733 -0.838
C -0.475 -0.220 0.186
O -1.465 -0.855 0.515
C -0.219 1.103 0.812
C 1.199 1.592 1.008
C 0.546 2.172 0.063
H 0.173 -1.698 -1.213
H 0.586 -0.024 -1.661
H 1.492 -0.824 -0.397
H -0.991 1.384 1.521
H 2.075 1.475 1.616
H 0.465 2.906 -0.715
Br -2.049 -3.791 -0.739
H -1.836 -2.487 -0.159

15
COC(=O)C=O and FC(F)F, interaction energy -21 kJ/mol
C -0.385 0.925 1.722
O 0.376 0.149 0.780
C 1.320 0.826 0.145
O 1.603 1.984 0.311
C 2.058 -0.024 -0.881
O 1.740 -1.148 -1.165
H -0.887 1.738 1.205
H -1.103 0.237 2.147
H 0.274 1.329 2.485
H 2.902 0.502 -1.346
F -2.260 -1.145 0.029
C -1.519 -1.334 -1.065
F -2.193 -2.136 -1.885
F -1.373 -0.153 -1.670
H -0.551 -1.750 -0.811

8
ClC(Cl)Cl and O=S=O, interaction energy -14 kJ/mol
Cl -0.404 -2.917 -0.648
C 0.201 -1.279 -0.459
Cl 1.591 -0.993 -1.496
Cl 0.612 -0.960 1.229
H -0.579 -0.586 -0.744
O -0.765 2.564 1.885
S -0.008 2.377 0.687
O -0.649 1.792 -0.454